Electron affinities of radicals (calculated, isolated molecules, 298.15 K, ±0.6 kcal/mol)

{"radical": "C[Si](C)(C)[C](N)C(=O)NCOc1ccccc1", "anion": "C[Si](C)(C)[C-](N)C(=O)NCOc1ccccc1", "electron_affinity_kcal_per_mol": 36.2}
{"radical": "C[Si](C)(C)C([NH])C(=O)NCOc1ccccc1", "anion": "C[Si](C)(C)C([NH-])C(=O)NCOc1ccccc1", "electron_affinity_kcal_per_mol": 38.4}
{"radical": "C[Si](C)(C)C(N)C(=O)[N]COc1ccccc1", "anion": "C[Si](C)(C)C(N)C(=O)[N-]COc1ccccc1", "electron_affinity_kcal_per_mol": 80.3}
{"radical": "C[Si](C)(C)C[N]C(=O)C(N)C(F)(F)F", "anion": "C[Si](C)(C)C[N-]C(=O)C(N)C(F)(F)F", "electron_affinity_kcal_per_mol": 69.9}
{"radical": "C[Si](C)(C)CNC(=O)[C](N)C(F)(F)F", "anion": "C[Si](C)(C)CNC(=O)[C-](N)C(F)(F)F", "electron_affinity_kcal_per_mol": 39.0}
{"radical": "C[Si](C)(C)CNC(=O)C([NH])C(F)(F)F", "anion": "C[Si](C)(C)CNC(=O)C([NH-])C(F)(F)F", "electron_affinity_kcal_per_mol": 51.6}